## Reaction enthalpies from bond strengths, calculated (gas phase, 298.15 K, bond dissociation enthalpies in kJ/mol, machine-learned potential, ±2 kJ/mol)

N#CCOCN + hydrogen chloride, Cl → N#CCCl + NCO
Broken: C-O in N#CCOCN 313, Cl-H in hydrogen chloride, Cl 431
Formed: C-Cl in N#CCCl 297, O-H in NCO 438
ΔH = 744 - 735 = 9 kJ/mol

NC(=O)COCC=O + hydrogen bromide, Br → NC(=O)COCBr + formaldehyde, C=O
Broken: C-C in NC(=O)COCC=O 328, Br-H in hydrogen bromide, Br 365
Formed: C-Br in NC(=O)COCBr 288, C-H in formaldehyde, C=O 368
ΔH = 693 - 656 = 37 kJ/mol

NC(=O)COC[N+](=O)[O-] + hydrogen fluoride, F → NC(=O)COCF + O=[NH+][O-]
Broken: C-N in NC(=O)COC[N+](=O)[O-] 243, F-H in hydrogen fluoride, F 570
Formed: C-F in NC(=O)COCF 484, N-H in O=[NH+][O-] 294
ΔH = 813 - 778 = 35 kJ/mol